Computed isomers of C11H11NO2 (isolated molecules, 298.15 K, machine-learned potential, ±0.01 eV):

isomer: enthalpy above the lowest of these (eV)
- C=CC/C=C/c1ccc([N+](=O)[O-])cc1: 0.000
- C=CC/C=C\c1ccc([N+](=O)[O-])cc1: 0.053